Calculated conformers of C[Si](C)(C)[C@@H]1C[C@@H]2SCNC[C@@]2(/N=N/c2cnccn2)C1 (isolated molecules, atoms numbered as in the SMILES, hydrogens last, machine-learned potential, ±0.4 kJ/mol)

conformer,shape,relative energy (kJ/mol)
1,C1-Si2-C5-C6 -55°; C11-C12-N13-N14 18°; N13-N14-C15-C16 36°; C6 on C7 equatorial; N13 on C12 axial; C21 on C12 equatorial,0.0
2,C1-Si2-C5-C6 56°; C11-C12-N13-N14 149°; N13-N14-C15-C16 -36°; C6 on C7 equatorial; N13 on C12 axial; C21 on C12 equatorial,6.8
3,C1-Si2-C5-C6 -51°; C11-C12-N13-N14 9°; N13-N14-C15-C16 -167°; C6 on C7 equatorial; N13 on C12 axial; C21 on C12 equatorial,7.1